**Calculated isomers (isolated molecules, 298.15 K)**

C14H30N4OS (±0.013 eV)

{"isomer": "CN(C)[C@H](S)N[C@H]1C[C@@H]2CCO[C@@H]2[C@H](N(C)N(C)C)C1", "relative_enthalpy_ev": 0.000}
{"isomer": "CN(C)[C@H](S)N[C@@H]1C[C@H]2CCO[C@H]2[C@H](N(C)N(C)C)C1", "relative_enthalpy_ev": 0.052}
{"isomer": "CN(C)[C@H](S)N[C@H]1C[C@H]2CCO[C@@H]2[C@@H](N(C)N(C)C)C1", "relative_enthalpy_ev": 0.074}
{"isomer": "CN(C)[C@H](S)N[C@H]1C[C@@H]2CCO[C@H]2[C@H](N(C)N(C)C)C1", "relative_enthalpy_ev": 0.201}

C15H14 (±0.011 eV)

{"isomer": "CC#C[C@@H]1C=C[C@H](c2ccccc2)C=C1", "relative_enthalpy_ev": 0.000}
{"isomer": "CC#C[C@@H]1C=C[C@@H](c2ccccc2)C=C1", "relative_enthalpy_ev": 0.016}

C8H5N3O (±0.02 eV)

{"isomer": "N#Cc1ccc2nc(O)[nH]c2c1", "relative_enthalpy_ev": 0.000}
{"isomer": "N#Cc1nc2ccc(O)cc2[nH]1", "relative_enthalpy_ev": 0.504}
{"isomer": "O=Cc1nncc2ncccc12", "relative_enthalpy_ev": 1.756}
{"isomer": "C#CNC(=O)c1nc(C#C)c[nH]1", "relative_enthalpy_ev": 3.583}

C6H12OSi (±0.016 eV)

{"isomer": "C[Si](C)(C)/C=C\\C=O", "relative_enthalpy_ev": 0.000}
{"isomer": "O[C@H]1CCC=C[C@H]1[SiH3]", "relative_enthalpy_ev": 0.861}
{"isomer": "CCCC(=O)/C=C\\[SiH3]", "relative_enthalpy_ev": 0.959}
{"isomer": "CC(=O)C/C=C/C[SiH3]", "relative_enthalpy_ev": 0.974}
{"isomer": "C[Si](C)(C)CC#CO", "relative_enthalpy_ev": 1.211}
{"isomer": "CC(=O)[SiH2]CC1CC1", "relative_enthalpy_ev": 1.416}
{"isomer": "C=C(C)CO/C=C/[SiH3]", "relative_enthalpy_ev": 1.818}
{"isomer": "COC/C=C/C=C/[SiH3]", "relative_enthalpy_ev": 2.057}
{"isomer": "C=CCOC/C=C/[SiH3]", "relative_enthalpy_ev": 2.256}
{"isomer": "C=CCO[C@H]([SiH3])C=C", "relative_enthalpy_ev": 2.394}
{"isomer": "[SiH3][C@H]1CC[C@@H]1[C@H]1CO1", "relative_enthalpy_ev": 2.469}
{"isomer": "C#CCC[SiH2]COC", "relative_enthalpy_ev": 2.664}

C11H14 (±0.009 eV)

{"isomer": "C/C=C/c1cccc(CC)c1", "relative_enthalpy_ev": 0.000}
{"isomer": "C/C=C\\c1cccc(CC)c1", "relative_enthalpy_ev": 0.080}

C11H12N6O3 (±0.04 eV)

{"isomer": "CC(=O)Nc1nncnc1C(=O)Nc1ccc(CO)[nH]1", "relative_enthalpy_ev": 0.000}
{"isomer": "C#CN1C[C@H](N)[C@H](C(=O)c2nnno2)[C@H]2[C@@H]1N2C(C)=O", "relative_enthalpy_ev": 4.838}